## Cube of single atoms of Ca and F, Ca12F6, computed

Start (Å):
Ca (0.02, -0.01, 0.05); Ca (1.93, -0.03, -0.04); Ca (4.14, -0.15, 0.08); Ca (4.31, 1.82, -0.12); Ca (4.45, 3.88, 0.06); Ca (2.77, 4.35, -0.04); F (-0.06, 3.02, -0.06); Ca (0.06, 0.02, 3.39); Ca (3.16, 0.05, 4.50); F (4.40, 0.73, 4.43); Ca (4.43, 2.81, 4.44); Ca (3.90, 4.43, 4.45); F (1.88, 4.45, 4.51); F (-0.05, 4.15, 4.53); Ca (-0.01, 2.08, 4.41); F (4.50, 0.09, 2.13); Ca (4.44, 4.34, 2.22); F (-0.03, 4.38, 2.28)

Relaxed: Ca12F6
Energy released: 1547 kcal/mol, ±2%


## Cube of single atoms of F and Li, Li9F9

Start (Å):
Li 1.72 0.10 0.15
F 3.61 0.06 -0.06
Li 3.75 1.53 0.07
F 3.77 3.41 -0.07
Li 2.31 3.69 0.09
F 0.55 3.68 -0.07
Li 0.03 2.54 0.13
F -0.04 -0.02 2.79
Li 2.54 0.07 3.57
F 3.68 0.63 3.76
Li 3.71 2.36 3.78
F 3.29 3.69 3.64
Li 1.51 3.64 3.65
F 0.12 3.54 3.87
Li -0.06 1.68 3.81
F 3.71 0.01 1.77
Li 3.67 3.73 1.93
F -0.06 3.81 1.77

Relaxed: Li9F9
Energy released: 520 kcal/mol, ±2%


## House of single atoms of Cl, Na and O, Na5Cl5O6

Start (Å):
O -4.57 -0.09 0.00
Na -2.35 -0.01 -0.09
Cl -0.26 -0.12 0.01
O 1.89 0.02 -0.07
Na 4.05 0.04 0.02
Cl 4.60 1.52 -0.02
O 4.58 3.65 -0.12
Na 4.48 5.82 -0.01
Cl 3.13 7.41 0.01
O 1.75 8.92 0.07
Na 0.18 10.22 -0.00
Cl -1.28 9.25 0.04
O -2.81 7.80 0.02
Na -4.38 6.24 0.02
Cl -4.53 4.14 -0.14
O -4.52 2.25 -0.02

Relaxed: Na5Cl5O6
Energy released: 2411 kJ/mol, ±2%

Relaxed positions (Å):
O (-3.17, 0.24, 1.83); Na (-1.80, 1.37, -0.17); Cl (0.42, 0.27, 1.37); O (0.35, 1.09, -0.12); Na (2.33, 1.99, 0.09); Cl (4.95, 3.44, 0.33); O (3.39, 3.86, -0.18); Na (3.63, 6.01, -0.32); Cl (2.88, 8.39, -1.76); O (2.29, 7.73, -0.31); Na (0.19, 8.13, -0.70); Cl (-2.73, 8.37, -0.44); O (-1.71, 7.08, -0.84); Na (-3.17, 5.48, -0.76); Cl (-3.65, 3.02, -0.57); O (-4.24, 0.57, 2.29)

Heated to 2200 K, 1.5 ps at each temperature: Na4Cl4O3, NaClO and O2


## Ladder of single atoms of N, N16

Start (Å):
N (-0.01, 1.18, -0.03); N (0.09, 2.37, 0.01); N (-0.08, 3.47, -0.04); N (-0.04, 4.78, 0.07); N (0.05, 5.92, -0.02); N (0.00, 7.19, 0.03); N (2.45, 0.01, 0.05); N (2.58, 1.20, -0.05); N (2.54, 2.51, -0.03); N (2.53, 3.53, 0.07); N (2.53, 4.73, -0.06); N (2.56, 6.02, 0.00); N (2.44, 7.14, -0.08); N (1.19, 1.34, 0.06); N (1.32, 3.85, 0.07); N (1.23, 6.03, 0.02)

Relaxed: 2 N3 and 5 N2
Energy released: 1599 kcal/mol, ±2%

Relaxed positions (Å):
N -0.64 -1.86 -0.04
N -3.18 0.88 -0.55
N -2.73 1.88 -0.40
N -3.43 6.82 0.31
N -2.52 7.41 0.49
N -0.62 10.19 -0.06
N 4.31 -3.14 0.15
N 4.78 -2.09 -0.10
N 5.26 -1.05 -0.36
N 2.26 2.97 0.35
N 4.57 8.48 -0.37
N 5.36 9.36 -0.31
N 6.15 10.23 -0.26
N -0.24 -2.51 0.75
N 1.70 3.89 0.14
N 0.35 9.82 0.30


## Spiral of single atoms of O, O29

Start (Å):
O (-0.43, 0.87, -0.11); O (-1.30, -0.06, -0.01); O (-1.00, -1.37, -0.06); O (0.24, -2.00, -0.04); O (1.51, -1.77, 0.04); O (2.45, -0.90, 0.03); O (2.77, 0.54, 0.05); O (2.32, 1.86, -0.05); O (1.24, 2.72, 0.03); O (0.01, 3.26, 0.03); O (-1.39, 3.28, -0.01); O (-2.60, 2.57, -0.01); O (-3.42, 1.52, 0.05); O (-3.85, 0.21, 0.03); O (-3.92, -1.07, 0.03); O (-3.51, -2.44, 0.16); O (-2.64, -3.44, 0.03); O (-1.48, -4.19, -0.00); O (-0.31, -4.69, -0.08); O (1.25, -4.68, -0.06); O (2.50, -4.39, 0.09); O (3.61, -3.41, -0.09); O (4.51, -2.42, 0.05); O (5.15, -1.21, -0.05); O (5.29, 0.14, -0.01); O (5.23, 1.65, 0.04); O (4.70, 2.88, 0.02); O (3.91, 4.03, 0.04); O (3.03, 4.96, -0.06)

Relaxed: O3 and 13 O2
Energy released: 5242 kJ/mol, ±2%


## Spring of single atoms of H, O and Si, Si9H8O8

Start (Å):
Si (2.13, -0.04, 0.01); O (1.50, 1.19, 0.20); H (0.56, 1.77, 0.49); Si (-0.69, 1.83, 0.80); O (-1.69, 1.03, 1.10); H (-1.95, -0.29, 1.34); Si (-1.47, -1.34, 1.64); O (-0.47, -2.07, 2.02); H (0.86, -1.67, 2.08); Si (1.80, -0.89, 2.37); O (1.93, 0.25, 2.74); H (1.38, 1.42, 2.98); Si (0.19, 2.01, 3.20); O (-0.93, 1.76, 3.53); H (-1.78, 0.75, 3.81); Si (-1.85, -0.52, 4.05); O (-1.22, -1.58, 4.25); H (0.05, -1.94, 4.44); Si (1.17, -1.69, 4.82); O (1.78, -0.51, 4.96); H (1.84, 0.73, 5.36); Si (1.02, 1.64, 5.59); O (-0.22, 1.98, 5.98); H (-1.33, 1.42, 6.08); Si (-2.02, 0.46, 6.48)

Relaxed: Si9H8O8
Energy released: 6028 kJ/mol, ±2%

Heated to 2200 K, 1.5 ps at each temperature: Si5H4O5 and Si4H4O3